**Reaction thermochemistry (computed, isolated molecules, 298.15 K, machine-learned potential, ±3 kJ/mol)**

| reaction | type | heat of reaction (kJ/mol) | ΔG (kJ/mol) |
| --- | --- | --- | --- |
| CC(C)(C=O)CC1CC1 + methanol (CO) = COC(O)C(C)(C)CC1CC1 | addition of methanol to the carbonyl group | -48.1 | 8.7 |
| CC(C)(C=O)CC1CC1 + chlorine (ClCl) = CC(C=O)(CCl)CC1CC1 + hydrogen chloride (Cl) | chlorination of a saturated carbon | -119.7 | -115.9 |
| CC(C)(C=O)CC1CC1 + hydrogen ([H][H]) = CCCCC(C)(C)C=O | opening of the three-membered ring with hydrogen | -148.0 | -115.7 |
| CC(C)(C=O)CC1CC1 + hydrogen ([H][H]) = CC(C)CC(C)(C)C=O | opening of the three-membered ring with hydrogen | -153.6 | -118.3 |